Bond dissociation enthalpies, computed (gas phase, 298.15 K, ±0.02 eV)

C#Cc1coc(OC)n1

bond,radicals formed,bond dissociation enthalpy (eV)
C-C,[C]#C + COc1n[c]co1,6.293
C-O,C#Cc1co[c]n1 + methoxy radical (C[O]),4.922
C-O,C#Cc1coc([O])n1 + methyl radical ([CH3]),2.487
C-H,[C]#Cc1coc(OC)n1 + hydrogen atom ([H]),5.597
C-H,C#Cc1[c]oc(OC)n1 + hydrogen atom ([H]),5.314
C-H,C#Cc1coc(O[CH2])n1 + hydrogen atom ([H]),4.347

C1CCC2CCC2OC1

bond,radicals formed,bond dissociation enthalpy (eV)
C-H,[CH]1CCC2CCC2OC1 + hydrogen atom ([H]),4.316
C-H,[CH]1CCOC2CCC2C1 + hydrogen atom ([H]),4.263
C-H,[CH]1CCCOC2CCC12 + hydrogen atom ([H]),4.293
C-H,C1CC[C]2CCC2OC1 + hydrogen atom ([H]),4.254
C-H,[CH]1CC2OCCCCC12 + hydrogen atom ([H]),4.342
C-H,[CH]1CC2CCCCOC12 + hydrogen atom ([H]),4.368
C-H,C1CCC2CC[C]2OC1 + hydrogen atom ([H]),4.098
C-H,[CH]1CCCC2CCC2O1 + hydrogen atom ([H]),4.194